Bonds broken and formed (computed, isolated molecules, 298.15 K, bond dissociation enthalpies in kJ/mol, ±2 kJ/mol)

CC(C)C1CCCC1C=O + hydrogen peroxide, OO -> formic acid, O=CO + CC(C)C1CCCC1O; broken C-C in CC(C)C1CCCC1C=O 339.0, O-O in hydrogen peroxide, OO 209.5; formed C-O in formic acid, O=CO 456.8, C-O in CC(C)C1CCCC1O 389.8; ΔH 548.5 - 846.6 = -298.1 kJ/mol